Relaxed molecules, computed positions (Å). Atoms in the order of the SMILES, hydrogens last

COC(=O)[C@H](F)CC#N

Positions:
C1 2.433 -0.535 0.767
O2 1.421 0.354 0.263
C3 0.463 -0.247 -0.421
O4 0.400 -1.425 -0.663
C5 -0.608 0.709 -0.922
F6 -0.407 1.989 -0.476
C7 -1.989 0.229 -0.494
C8 -2.110 0.166 0.962
N9 -2.185 0.112 2.114
H10 2.888 -1.085 -0.052
H11 1.991 -1.232 1.472
H12 3.155 0.105 1.257
H13 -0.556 0.714 -2.011
H14 -2.740 0.910 -0.889
H15 -2.158 -0.763 -0.908

C=CO[C@H](Cl)/C=C\Cl

Positions:
C1 -1.177 1.784 -1.322
C2 0.137 1.602 -1.243
O3 0.818 0.779 -0.388
C4 0.072 -0.053 0.431
Cl5 -0.630 0.870 1.825
C6 0.982 -1.094 0.969
C7 0.684 -2.385 1.072
Cl8 -0.832 -3.060 0.607
H9 -1.547 2.464 -2.073
H10 -1.892 1.315 -0.666
H11 0.838 2.115 -1.884
H12 -0.781 -0.472 -0.096
H13 1.954 -0.755 1.299
H14 1.374 -3.112 1.468

CC(=O)C/C=C/Cc1ccccc1

Positions:
C1 -2.011 2.511 0.003
C2 -3.106 1.483 0.110
O3 -4.065 1.474 -0.629
C4 -2.925 0.418 1.182
C5 -2.016 -0.658 0.658
C6 -0.769 -0.856 1.087
C7 0.171 -1.872 0.512
C8 1.363 -1.209 -0.138
C9 1.191 -0.431 -1.284
C10 2.273 0.197 -1.885
C11 3.547 0.065 -1.342
C12 3.729 -0.700 -0.197
C13 2.641 -1.334 0.398
H14 -2.158 3.124 -0.880
H15 -2.026 3.141 0.893
H16 -1.037 2.022 -0.031
H17 -3.909 0.014 1.415
H18 -2.490 0.862 2.078
H19 -2.410 -1.271 -0.145
H20 -0.374 -0.229 1.882
H21 -0.362 -2.480 -0.220
H22 0.524 -2.543 1.299
H23 0.199 -0.320 -1.705
H24 2.123 0.789 -2.777
H25 4.391 0.554 -1.808
H26 4.715 -0.808 0.233
H27 2.789 -1.935 1.287

CS/C=C/[C@H](C=O)N(C)C

Positions:
C1 1.019 2.865 -3.139
S2 1.022 2.900 -1.339
C3 0.277 1.354 -1.012
C4 -0.007 0.911 0.215
C5 -0.684 -0.405 0.465
C6 -2.106 -0.082 0.892
O7 -3.075 -0.236 0.191
N8 -0.031 -1.144 1.538
C9 -0.719 -2.405 1.776
C10 1.368 -1.400 1.235
H11 0.004 2.803 -3.522
H12 1.465 3.800 -3.467
H13 1.617 2.037 -3.511
H14 0.053 0.748 -1.882
H15 0.213 1.513 1.090
H16 -0.742 -0.981 -0.471
H17 -2.188 0.344 1.909
H18 -0.237 -2.925 2.601
H19 -0.703 -3.060 0.892
H20 -1.758 -2.227 2.047
H21 1.491 -2.011 0.327
H22 1.902 -0.464 1.092
H23 1.818 -1.934 2.071